Enthalpies of homolysis of COC1CCC(C2CC2)C(C2CC2)C1 (computed, isolated molecules, 298.15 K, ±2 kJ/mol)

bond: radicals formed | enthalpy of homolysis (kJ/mol)
C-O: [CH3] (methyl radical) + [O]C1CCC(C2CC2)C(C2CC2)C1 | 348.5
C-O: C[O] (methoxy radical) + [CH]1CCC(C2CC2)C(C2CC2)C1 | 362.1
C-C: COC1CC[CH]C(C2CC2)C1 + [CH]1CC1 | 409.1
C-C: COC1C[CH]C(C2CC2)CC1 + [CH]1CC1 | 408.4
C-H: [CH2]OC1CCC(C2CC2)C(C2CC2)C1 + [H] (hydrogen atom) | 401.4
C-H: CO[C]1CCC(C2CC2)C(C2CC2)C1 + [H] (hydrogen atom) | 397.7
C-H: COC1[CH]CC(C2CC2)C(C2CC2)C1 + [H] (hydrogen atom) | 417.4
C-H: COC1C[CH]C(C2CC2)C(C2CC2)C1 + [H] (hydrogen atom) | 414.0
C-H: COC1CC[C](C2CC2)C(C2CC2)C1 + [H] (hydrogen atom) | 410.2
C-H: COC1CCC([C]2CC2)C(C2CC2)C1 + [H] (hydrogen atom) | 443.1
C-H: COC1CCC(C2[CH]C2)C(C2CC2)C1 + [H] (hydrogen atom) | 454.2
C-H: COC1CCC(C2CC2)[C](C2CC2)C1 + [H] (hydrogen atom) | 408.6
C-H: COC1CCC(C2CC2)C([C]2CC2)C1 + [H] (hydrogen atom) | 444.7
C-H: COC1CCC(C2CC2)C(C2[CH]C2)C1 + [H] (hydrogen atom) | 454.3
C-H: COC1[CH]C(C2CC2)C(C2CC2)CC1 + [H] (hydrogen atom) | 415.6